Computed forces (±9 meV/Å), one bond to hydrogen stretched or pressed. Atoms in the order of the SMILES, hydrogens last

| molecule | bond | relaxed length (Å) | length (Å) | force on H, away from its neighbour (meV/Å) | energy above the relaxed shape (meV) |
| --- | --- | --- | --- | --- | --- |
| CO[C@](O)(CC=O)P(C)C | C6–H17 | 1.102 | 1.323 | -3528 | 484 |
| COCC(=N)Oc1ccccc1 | C3–H16 | 1.096 | 1.206 | -2502 | 152 |